Bonds broken and formed (computed, gas phase, 298.15 K, bond dissociation enthalpies in kJ/mol, ±2 kJ/mol)

CC(=O)C#CCN + ammonia (N) → NCN + acetylacetylene (C#CC(C)=O): ΔH 42.3 kJ/mol
  broken: C-C in CC(=O)C#CCN 488.7, N-H in ammonia (N) 448.6
  formed: C-N in NCN 342.5, C-H in acetylacetylene (C#CC(C)=O) 552.5

CC(=O)CC#CCCN + hydrogen peroxide (OO) → NCCC#CCC(=O)O + methanol (CO): ΔH -278.6 kJ/mol
  broken: C-C in CC(=O)CC#CCCN 356.2, O-O in hydrogen peroxide (OO) 209.5
  formed: C-O in NCCC#CCC(=O)O 460.2, C-O in methanol (CO) 384.1

CC(=O)CC#CCCl + chloromethane (CCl) → 2-butanone (CCC(C)=O) + ClC#CCCl: ΔH 33.1 kJ/mol
  broken: C-C in CC(=O)CC#CCCl 498.4, C-Cl in chloromethane (CCl) 349.7
  formed: C-C in 2-butanone (CCC(C)=O) 353.8, C-Cl in ClC#CCCl 461.2

CC(=O)CC#CS + hydrogen bromide (Br) → CC(=O)CBr + mercaptoacetylene (C#CS): ΔH 40.8 kJ/mol
  broken: C-C in CC(=O)CC#CS 458.6, Br-H in hydrogen bromide (Br) 364.7
  formed: C-Br in CC(=O)CBr 261.6, C-H in mercaptoacetylene (C#CS) 520.9